Computed bonds broken and formed (gas phase, 298.15 K, bond dissociation enthalpies in kJ/mol, ±2 kJ/mol):

c1cc(C2=NNCC2)ccn1 + chlorine (ClCl) → Clc1ccncc1 + ClC1=NNCC1: ΔH -60 kJ/mol
  broken: C-C in c1cc(C2=NNCC2)ccn1 502, Cl-Cl in chlorine (ClCl) 242
  formed: C-Cl in Clc1ccncc1 402, C-Cl in ClC1=NNCC1 402

NC(C(=O)NCC(=O)O)C1CC1 + chloromethane (CCl) → CC(N)C(=O)NCC(=O)O + chlorocyclopropane (ClC1CC1): ΔH 2 kJ/mol
  broken: C-C in NC(C(=O)NCC(=O)O)C1CC1 362, C-Cl in chloromethane (CCl) 350
  formed: C-C in CC(N)C(=O)NCC(=O)O 326, C-Cl in chlorocyclopropane (ClC1CC1) 384